Computed effects of one substituent (isolated molecules, 298.15 K, machine-learned potential, ±0.6 kcal/mol)

Bond dissociation enthalpy

| substituent | molecule | product | bond dissociation enthalpy (kcal/mol) |
| --- | --- | --- | --- |
| cyclopropyl | OCc1ccc(C2CC2)cn1 | OCc1c[c]c(C2CC2)cn1 + [H] | 111.7 |
| vinyl | C=Cc1ccc(CO)nc1 | C=Cc1[c]cc(CO)nc1 + [H] | 111.9 |
| mercapto | OCc1ccc(S)cn1 | OCc1c[c]c(S)cn1 + [H] | 112.8 |
| ethynyl | C#Cc1ccc(CO)nc1 | C#Cc1[c]cc(CO)nc1 + [H] | 113.6 |
| fluoro | OCc1ccc(F)cn1 | OCc1c[c]c(F)cn1 + [H] | 114.9 |

Hydrolysis of the C(=O)-O bond with O

| substituent | molecule | product | reaction enthalpy (kcal/mol) |
| --- | --- | --- | --- |
| formyl | CC(C)C(N)C(=O)OCC=O | CC(C)C(N)C(=O)O + O=CCO | 0.9 |
| nitro | CC(C)C(N)C(=O)OC[N+](=O)[O-] | CC(C)C(N)C(=O)O + O=[N+]([O-])CO | 0.9 |
| bromo | CC(C)C(N)C(=O)OCBr | CC(C)C(N)C(=O)O + OCBr | 1.5 |
| hydroxymethyl | CC(C)C(N)C(=O)OCCO | CC(C)C(N)C(=O)O + OCCO | 3.8 |
| isopropyl | CC(C)COC(=O)C(N)C(C)C | CC(C)C(N)C(=O)O + CC(C)CO | 5.1 |

Proton affinity

| substituent | molecule | product | proton affinity (kcal/mol) |
| --- | --- | --- | --- |
| cyano | CC(=O)Oc1ccc(C#N)cn1 | CC(=O)Oc1ccc(C#N)c[nH+]1 | 213.2 |
| trifluoromethyl | CC(=O)Oc1ccc(C(F)(F)F)cn1 | CC(=O)Oc1ccc(C(F)(F)F)c[nH+]1 | 217.2 |
| phenyl | CC(=O)Oc1ccc(-c2ccccc2)cn1 | CC(=O)Oc1ccc(-c2ccccc2)c[nH+]1 | 228.1 |
| ethyl | CCc1ccc(OC(C)=O)nc1 | CCc1ccc(OC(C)=O)[nH+]c1 | 228.3 |
| acetamido | CC(=O)Nc1ccc(OC(C)=O)nc1 | CC(=O)Nc1ccc(OC(C)=O)[nH+]c1 | 228.5 |